Reaction thermochemistry (computed, gas phase, 298.15 K, ±3 kJ/mol):

reaction	ΔH (kJ/mol)	ΔG (kJ/mol)
CCc1cccs1 (2-ethylthiophene) + CSC=O → CSC(=O)Cc1cccs1 + C (methane)	-35.2	-25.4
CSC(=O)Cc1ccnc([N+](=O)[O-])c1 + O (water) → CSC(=O)Cc1ccncc1 + O[N+](=O)[O-] (nitric acid)	120.3	113.7